Calculated conformers of NS(=O)(=O)[C@]1(/C=N/O)CCCCCCO1 (isolated molecules, atoms numbered as in the SMILES, hydrogens last, from a machine-learned potential, ±0.004 eV):

{"conformer": "1", "shape": "H16-N1-S2-O3 -173°; N1-S2-C5-C6 -66°; S2-C5-C6-N7 109°; C6-N7-O8-H19 -178°", "delta_e_ev": 0.000}
{"conformer": "2", "shape": "H16-N1-S2-O3 54°; N1-S2-C5-C6 -54°; S2-C5-C6-N7 -93°; C6-N7-O8-H19 -179°", "delta_e_ev": 0.043}
{"conformer": "3", "shape": "H16-N1-S2-O3 -175°; N1-S2-C5-C6 63°; S2-C5-C6-N7 -89°; C6-N7-O8-H19 177°", "delta_e_ev": 0.057}
{"conformer": "4", "shape": "H16-N1-S2-O3 -176°; N1-S2-C5-C6 66°; S2-C5-C6-N7 -91°; C6-N7-O8-H19 177°", "delta_e_ev": 0.074}
{"conformer": "5", "shape": "H16-N1-S2-O3 7°; N1-S2-C5-C6 67°; S2-C5-C6-N7 -102°; C6-N7-O8-H19 179°", "delta_e_ev": 0.080}